Tautomers, calculated (gas phase, 298.15 K, from a machine-learned potential, ±1.7 kJ/mol):

tautomer A: tautomer B; ΔH (A to B) (kJ/mol); ΔG (A to B) (kJ/mol)
- CC(O)=CC=CC1CO1: CC(=O)CC=CC1CO1; -22.7; -24.8
- C=C(O)CC=CC1CO1: CC(=O)CC=CC1CO1; -49.4; -51.7
- CC(=O)C=CCC1CO1: CC(=O)CC=CC1CO1; 6.6; 5.8
- C=C(O)C=CCC1CO1: CC(=O)CC=CC1CO1; -37.7; -40.6